Reaction enthalpies from bond strengths, calculated (isolated molecules, 298.15 K, bond dissociation enthalpies in kJ/mol, ±1.9 kJ/mol)

CC(=N)OCN + Br (hydrogen bromide) -> NCBr + CC(=N)O; broken C-O in CC(=N)OCN 332.7, Br-H in Br (hydrogen bromide) 364.7; formed C-Br in NCBr 285.1, O-H in CC(=N)O 421.8; ΔH 697.4 - 706.9 = -9.5 kJ/mol

CC(=N)OCOC(C)=O + Cl (hydrogen chloride) -> CC(=O)OCCl + CC(=N)O; broken C-O in CC(=N)OCOC(C)=O 338.2, Cl-H in Cl (hydrogen chloride) 431.1; formed C-Cl in CC(=O)OCCl 338.4, O-H in CC(=N)O 421.8; ΔH 769.3 - 760.2 = 9.1 kJ/mol

CC(=N)OC[SiH3] + CCl (chloromethane) -> C[SiH3] + CC(=N)OCCl; broken Si-C in CC(=N)OC[SiH3] 339.8, C-Cl in CCl (chloromethane) 349.7; formed Si-C in C[SiH3] 371.7, C-Cl in CC(=N)OCCl 342.0; ΔH 689.5 - 713.7 = -24.2 kJ/mol